Computed bond dissociation enthalpy by substituent (isolated molecules, 298.15 K, from a machine-learned potential, ±0.4 kcal/mol)

| substituent | molecule | product | bond dissociation enthalpy (kcal/mol) |
| --- | --- | --- | --- |
| cyano | N#CC(O)CF | N#C[C](O)CF + [H] | 87.1 |
| mercapto | OC(S)CF | O[C](S)CF + [H] | 92.9 |
| methoxymethyl | COCC(O)CF | COC[C](O)CF + [H] | 93.5 |
| cyclobutyl | OC(CF)C1CCC1 | O[C](CF)C1CCC1 + [H] | 93.5 |
| methyl | CC(O)CF | C[C](O)CF + [H] | 94.5 |
| H | OCCF | O[CH]CF + [H] | 95.4 |
| methoxy | COC(O)CF | CO[C](O)CF + [H] | 95.7 |